Computed enthalpies of isomers (isolated molecules, 298.15 K)

C4H5ClO (±0.3 kcal/mol)

| isomer | enthalpy above the lowest of these (kcal/mol) |
| --- | --- |
| O=C/C=C/CCl | 0.0 |
| Cl[C@H]1C=COC1 | 0.8 |
| O=C=CCCCl | 1.3 |
| OC1=C[C@H](Cl)C1 | 12.2 |
| O=C1C[C@H]1CCl | 20.6 |
| C=C(Cl)[C@H]1CO1 | 23.4 |
| COC#CCCl | 44.5 |

C11H11F3O2 (±0.3 kcal/mol)

| isomer | enthalpy above the lowest of these (kcal/mol) |
| --- | --- |
| CO/C=C(\O)Cc1ccc(C(F)(F)F)cc1 | 0.0 |
| CO/C=C(/O)Cc1ccc(C(F)(F)F)cc1 | 4.1 |

C6H9FO2 (±0.19 kcal/mol)

| isomer | enthalpy above the lowest of these (kcal/mol) |
| --- | --- |
| O=C[C@H]1CCC[C@H](F)O1 | 0.0 |
| O=C[C@H]1CCC[C@@H](F)O1 | 2.5 |

C13H14N6 (±0.3 kcal/mol)

| isomer | enthalpy above the lowest of these (kcal/mol) |
| --- | --- |
| CN(C)/C(=C\n1ncnn1)c1cc2ccccc2[nH]1 | 0.0 |
| CN(C)/C(=C/n1ncnn1)c1cc2ccccc2[nH]1 | 0.3 |

C8H14S (±0.19 kcal/mol)

| isomer | enthalpy above the lowest of these (kcal/mol) |
| --- | --- |
| C=CC[C@H]1CC[C@@H](S)C1 | 0.0 |
| C=CC[C@H]1CC[C@H](S)C1 | 0.2 |

C5H2F3NO3 (±0.5 kcal/mol)

| isomer | enthalpy above the lowest of these (kcal/mol) |
| --- | --- |
| O=C(O)c1nc(C(F)(F)F)co1 | 0.0 |
| O=Cc1cc(OC(F)(F)F)no1 | 45.3 |

C7H13NO (±0.19 kcal/mol)

| isomer | enthalpy above the lowest of these (kcal/mol) |
| --- | --- |
| C[C@H]1CC[C@H](C(N)=O)C1 | 0.0 |
| C[C@H]1CC[C@@H](C(N)=O)C1 | 0.0 |

C11H19ClN2O (±0.2 kcal/mol)

| isomer | enthalpy above the lowest of these (kcal/mol) |
| --- | --- |
| CO[C@H]1C[C@H]2CN[C@H](Cl)[C@H]3CCC[C@@]23N1 | 0.0 |
| CO[C@H]1C[C@H]2CN[C@@H](Cl)[C@H]3CCC[C@]23N1 | 0.1 |
| CO[C@H]1C[C@H]2CN[C@H](Cl)[C@H]3CCC[C@]23N1 | 0.8 |
| CO[C@H]1C[C@H]2CN[C@@H](Cl)[C@H]3CCC[C@@]23N1 | 2.3 |